Conformers (computed, isolated molecules, atoms numbered as in the SMILES, hydrogens last, machine-learned potential, ±0.1 kcal/mol):

**C=CC(O)(O)CN**

| conformer | shape | energy above the lowest (kcal/mol) |
| --- | --- | --- |
| 1 | C1-C2-C3-O4 -138°; C2-C3-O4-H11 -158°; C2-C3-O5-H12 -71°; C2-C3-C6-N7 169°; C3-C6-N7-H15 -165°; hydrogen bond O4-H···N7 2.10 Å | 0.00 |
| 2 | C1-C2-C3-O4 -131°; C2-C3-O4-H11 162°; C2-C3-O5-H12 71°; C2-C3-C6-N7 -171°; C3-C6-N7-H15 -74°; hydrogen bond O4-H···N7 2.09 Å | 2.05 |
| 3 | C1-C2-C3-O4 -5°; C2-C3-O4-H11 95°; C2-C3-O5-H12 60°; C2-C3-C6-N7 -75°; C3-C6-N7-H15 -164°; hydrogen bond O4-H···N7 2.07 Å | 2.78 |
| 4 | C1-C2-C3-O4 21°; C2-C3-O4-H11 55°; C2-C3-O5-H12 178°; C2-C3-C6-N7 66°; C3-C6-N7-H15 -62° | 2.93 |
| 5 | C1-C2-C3-O4 141°; C2-C3-O4-H11 177°; C2-C3-O5-H12 61°; C2-C3-C6-N7 -174°; C3-C6-N7-H15 72° | 3.12 |

16
C=CC(O)(O)CN conformer 1, 0.00 kcal/mol
C 1.0012 2.1669 0.6371
C 0.1644 1.5217 -0.1710
C 0.1790 0.0335 -0.3758
O -0.0033 -0.2009 -1.7425
O 1.3802 -0.5613 0.0768
C -0.9235 -0.6607 0.4201
N -0.9938 -2.0458 -0.0334
H 0.9403 3.2381 0.7603
H 1.7624 1.6332 1.1878
H -0.6018 2.0514 -0.7227
H -0.3319 -1.1120 -1.7904
H 2.0645 -0.2946 -0.5430
H -0.7096 -0.5404 1.4842
H -1.8694 -0.1705 0.1955
H -1.8449 -2.4894 0.2772
H -0.2138 -2.5692 0.3399

16
C=CC(O)(O)CN conformer 2, 2.05 kcal/mol
C 0.1167 -2.1349 -0.9486
C -0.5773 -1.0111 -1.1012
C -0.3793 0.2577 -0.3247
O -1.6403 0.6563 0.1281
O 0.1735 1.2625 -1.1697
C 0.5888 0.1604 0.8456
N 0.4907 1.4120 1.5921
H -0.0842 -2.9965 -1.5679
H 0.9003 -2.2334 -0.2107
H -1.3596 -0.9497 -1.8497
H -1.4534 1.2781 0.8486
H -0.5248 1.5265 -1.7748
H 1.5899 -0.0551 0.4664
H 0.2700 -0.6554 1.4911
H 0.9542 2.1513 1.0813
H 0.9347 1.3313 2.4942

16
C=CC(O)(O)CN conformer 3, 2.78 kcal/mol
C -0.0278 1.2919 -1.7700
C -0.6604 0.8858 -0.6720
C -0.5329 -0.4973 -0.0792
O 0.2399 -1.3355 -0.8923
O -1.8097 -1.0553 0.0915
C 0.0791 -0.4425 1.3188
N 1.5097 -0.1827 1.1899
H -0.1613 2.2937 -2.1519
H 0.6222 0.6186 -2.3093
H -1.3224 1.5537 -0.1323
H 1.1347 -1.2875 -0.5257
H -2.2215 -1.0956 -0.7754
H -0.4651 0.2880 1.9220
H -0.0609 -1.4279 1.7594
H 1.9955 -0.3990 2.0473
H 1.6809 0.7916 0.9794

16
C=CC(O)(O)CN conformer 4, 2.93 kcal/mol
C 1.4324 -1.4342 -0.5295
C 0.1337 -1.2536 -0.3029
C -0.5595 0.0736 -0.4152
O 0.1470 0.9929 -1.2098
O -1.8240 -0.2055 -0.9746
C -0.7275 0.7508 0.9503
N 0.4917 1.1550 1.6177
H 2.0642 -0.6132 -0.8390
H 1.8881 -2.4066 -0.4154
H -0.4985 -2.0736 0.0126
H 0.2963 0.5779 -2.0639
H -2.3039 0.6265 -1.0202
H -1.3454 1.6376 0.7880
H -1.2893 0.0738 1.5928
H 1.0681 0.3453 1.8069
H 1.0268 1.7535 1.0023

**C=CC(O)(O)COC(F)(F)F**

| conformer | shape | energy above the lowest (kcal/mol) |
| --- | --- | --- |
| 1 | C1-C2-C3-O4 127°; C2-C3-O4-H15 -63°; C2-C3-O5-H16 -173°; C2-C3-C6-O7 173°; C3-C6-O7-C8 174° | 0.00 |
| 2 | C1-C2-C3-O4 138°; C2-C3-O4-H15 168°; C2-C3-O5-H16 -168°; C2-C3-C6-O7 -177°; C3-C6-O7-C8 178° | 1.18 |
| 3 | C1-C2-C3-O4 24°; C2-C3-O4-H15 47°; C2-C3-O5-H16 -170°; C2-C3-C6-O7 61°; C3-C6-O7-C8 -177° | 1.51 |
| 4 | C1-C2-C3-O4 -19°; C2-C3-O4-H15 -69°; C2-C3-O5-H16 -168°; C2-C3-C6-O7 162°; C3-C6-O7-C8 86° | 1.54 |
| 5 | C1-C2-C3-O4 -136°; C2-C3-O4-H15 175°; C2-C3-O5-H16 62°; C2-C3-C6-O7 -170°; C3-C6-O7-C8 -173° | 2.05 |

18
C=CC(O)(O)COC(F)(F)F conformer 1, 0.00 kcal/mol
C 0.4676 -2.9168 -0.1015
C 0.5335 -1.7896 0.6011
C -0.3698 -0.6069 0.3897
O -0.9752 -0.2273 1.6052
O -1.3282 -0.9350 -0.5717
C 0.4522 0.5928 -0.0545
O -0.4847 1.6257 -0.3888
C 0.0541 2.8147 -0.6806
F -0.9202 3.6413 -1.0113
F 0.7223 3.3396 0.3500
F 0.9167 2.7487 -1.7014
H 1.1322 -3.7401 0.1143
H -0.2539 -3.0342 -0.8956
H 1.2503 -1.6676 1.4033
H -1.5147 -0.9701 1.8901
H -1.8149 -0.1280 -0.7679
H 1.0333 0.3292 -0.9355
H 1.0994 0.9235 0.7551

18
C=CC(O)(O)COC(F)(F)F conformer 2, 1.18 kcal/mol
C 0.6091 0.3263 2.8998
C 1.0299 -0.2216 1.7646
C 0.7443 0.3510 0.4080
O 1.9316 0.2409 -0.3358
O 0.3261 1.6805 0.5486
C -0.3573 -0.4638 -0.2619
O -0.5138 0.1170 -1.5731
C -1.4154 -0.4790 -2.3682
F -1.1098 -1.7552 -2.6116
F -2.6413 -0.4672 -1.8408
F -1.4460 0.1711 -3.5164
H 0.0464 1.2478 2.8966
H 0.8368 -0.1332 3.8500
H 1.6090 -1.1353 1.7548
H 1.7265 0.4248 -1.2575
H -0.0312 1.9722 -0.2952
H -0.0583 -1.5055 -0.3563
H -1.2867 -0.3708 0.2945

18
C=CC(O)(O)COC(F)(F)F conformer 3, 1.51 kcal/mol
C -0.2884 1.3457 -1.9861
C -1.0193 1.0351 -0.9201
C -0.4492 0.9025 0.4637
O 0.7340 1.6207 0.6500
O -1.4598 1.3494 1.3424
C -0.1302 -0.5415 0.8271
O 0.8449 -1.0367 -0.0913
C 1.1710 -2.3214 0.0753
F 2.0754 -2.6434 -0.8301
F 1.6812 -2.5706 1.2880
F 0.1221 -3.1421 -0.0687
H 0.7768 1.5117 -1.9057
H -0.7396 1.4257 -2.9636
H -2.0813 0.8426 -0.9970
H 0.5953 2.5024 0.2918
H -1.0627 1.4203 2.2158
H 0.2713 -0.5676 1.8410
H -1.0415 -1.1327 0.7674

18
C=CC(O)(O)COC(F)(F)F conformer 4, 1.54 kcal/mol
C -0.2534 2.7239 0.6513
C -0.2946 1.9193 -0.4069
C 0.2448 0.5142 -0.3953
O 1.1502 0.2857 0.6525
O 0.8442 0.3041 -1.6433
C -0.9038 -0.4644 -0.1693
O -0.5497 -1.8033 -0.5426
C 0.0777 -2.6058 0.3379
F -0.1923 -2.3136 1.6057
F 1.4026 -2.5763 0.1852
F -0.3135 -3.8527 0.1058
H 0.1987 2.3995 1.5777
H -0.6675 3.7201 0.6085
H -0.7490 2.2312 -1.3382
H 1.9416 0.7947 0.4549
H 1.0191 -0.6402 -1.7208
H -1.7279 -0.2136 -0.8294
H -1.2275 -0.4230 0.8664

**C=CC(O)(O)CS**

| conformer | shape | energy above the lowest (kcal/mol) |
| --- | --- | --- |
| 1 | C1-C2-C3-O4 5°; C2-C3-O4-H11 -167°; C2-C3-O5-H12 -64°; C2-C3-C6-S7 175°; C3-C6-S7-H15 63° | 0.00 |
| 2 | C1-C2-C3-O4 -139°; C2-C3-O4-H11 -170°; C2-C3-O5-H12 -68°; C2-C3-C6-S7 169°; C3-C6-S7-H15 -104° | 1.71 |
| 3 | C1-C2-C3-O4 -127°; C2-C3-O4-H11 65°; C2-C3-O5-H12 172°; C2-C3-C6-S7 -174°; C3-C6-S7-H15 108° | 1.91 |
| 4 | C1-C2-C3-O4 -118°; C2-C3-O4-H11 50°; C2-C3-O5-H12 -173°; C2-C3-C6-S7 59°; C3-C6-S7-H15 60° | 2.76 |
| 5 | C1-C2-C3-O4 -21°; C2-C3-O4-H11 -52°; C2-C3-O5-H12 179°; C2-C3-C6-S7 -65°; C3-C6-S7-H15 -61° | 3.21 |

15
C=CC(O)(O)CS conformer 1, 0.00 kcal/mol
C -1.0197 -1.8917 0.9796
C -0.1400 -1.3363 0.1506
C 0.2141 0.1246 0.1370
O -0.4438 0.7591 1.1885
O 1.6190 0.2768 0.2520
C -0.1479 0.7434 -1.2124
S 0.1266 2.5319 -1.2577
H -1.5523 -1.2949 1.7046
H -1.2148 -2.9534 0.9450
H 0.3992 -1.9327 -0.5750
H -0.3555 1.7081 1.0278
H 1.8629 -0.0642 1.1170
H -1.2111 0.6004 -1.3925
H 0.4151 0.2567 -2.0046
H 1.4480 2.4723 -1.0600

15
C=CC(O)(O)CS conformer 2, 1.71 kcal/mol
C 0.2661 -0.0297 2.3254
C -0.3976 -0.4017 1.2347
C -0.2568 0.2741 -0.1028
O -1.5480 0.3560 -0.6377
O 0.3304 1.5483 -0.0098
C 0.6804 -0.5387 -0.9991
S 0.6478 0.0242 -2.7266
H 0.1403 -0.5600 3.2576
H 0.9449 0.8111 2.3058
H -1.0743 -1.2465 1.2498
H -1.4377 0.6464 -1.5536
H -0.2997 2.1099 0.4506
H 1.6961 -0.4277 -0.6289
H 0.4089 -1.5895 -0.9656
H -0.1008 -0.9761 -3.1997

15
C=CC(O)(O)CS conformer 3, 1.91 kcal/mol
C -1.1163 -2.0291 0.1062
C -0.7223 -0.9892 -0.6236
C -0.2650 0.3257 -0.0560
O -0.9913 1.3879 -0.6444
O -0.4445 0.3059 1.3263
C 1.1932 0.5831 -0.4359
S 1.8521 2.0788 0.3619
H -1.4452 -2.9428 -0.3667
H -1.1205 -1.9789 1.1846
H -0.7220 -1.0315 -1.7059
H -1.9073 1.2828 -0.3719
H -0.0241 1.1107 1.6573
H 1.2615 0.7183 -1.5123
H 1.7999 -0.2686 -0.1451
H 2.6520 1.4470 1.2253

15
C=CC(O)(O)CS conformer 4, 2.76 kcal/mol
C -0.6779 1.5166 1.5657
C 0.1842 0.8000 0.8494
C -0.2037 -0.3549 -0.0285
O 0.4056 -1.5474 0.4226
O -1.6039 -0.4823 0.0051
C 0.2451 -0.1854 -1.4782
S 2.0238 0.0123 -1.7264
H -1.7377 1.3146 1.5317
H -0.3305 2.3220 2.1960
H 1.2457 1.0052 0.8753
H 0.2339 -1.6156 1.3662
H -1.8204 -1.2907 -0.4674
H -0.1095 -1.0451 -2.0472
H -0.2209 0.7109 -1.8812
H 2.3662 -1.1600 -1.1830

**C=CC(O)(O)Cc1cccs1**

| conformer | shape | energy above the lowest (kcal/mol) |
| --- | --- | --- |
| 1 | C1-C2-C3-O4 137°; C2-C3-O4-H15 168°; C2-C3-O5-H16 65°; C2-C3-C6-C7 -169°; C3-C6-C7-C8 94° | 0.00 |
| 2 | C1-C2-C3-O4 -5°; C2-C3-O4-H15 171°; C2-C3-O5-H16 62°; C2-C3-C6-C7 -174°; C3-C6-C7-C8 94° | 0.10 |
| 3 | C1-C2-C3-O4 1°; C2-C3-O4-H15 -172°; C2-C3-O5-H16 48°; C2-C3-C6-C7 52°; C3-C6-C7-C8 -117° | 1.34 |
| 4 | C1-C2-C3-O4 122°; C2-C3-O4-H15 -51°; C2-C3-O5-H16 175°; C2-C3-C6-C7 -55°; C3-C6-C7-C8 -71° | 1.60 |
| 5 | C1-C2-C3-O4 144°; C2-C3-O4-H15 -178°; C2-C3-O5-H16 51°; C2-C3-C6-C7 59°; C3-C6-C7-C8 70° | 1.66 |

**C=CCC(O)(O)CB(O)O**

| conformer | shape | energy above the lowest (kcal/mol) |
| --- | --- | --- |
| 1 | C1-C2-C3-C4 106°; C2-C3-C4-O5 59°; C3-C4-O5-H16 177°; C3-C4-O6-H17 50°; C3-C4-C7-B8 65°; hydrogen bond O10-H···O6 1.93 Å | 0.00 |
| 2 | C1-C2-C3-C4 111°; C2-C3-C4-O5 178°; C3-C4-O5-H16 49°; C3-C4-O6-H17 -164°; C3-C4-C7-B8 -75°; hydrogen bond O10-H···O6 1.97 Å | 3.51 |
| 3 | C1-C2-C3-C4 118°; C2-C3-C4-O5 -59°; C3-C4-O5-H16 -54°; C3-C4-O6-H17 -180°; C3-C4-C7-B8 177°; hydrogen bond O9-H···O5 1.93 Å | 4.99 |
| 4 | C1-C2-C3-C4 125°; C2-C3-C4-O5 176°; C3-C4-O5-H16 171°; C3-C4-O6-H17 67°; C3-C4-C7-B8 177°; hydrogen bond O5-H···O9 1.99 Å | 5.93 |

**C=CCC(O)(O)CC**

| conformer | shape | energy above the lowest (kcal/mol) |
| --- | --- | --- |
| 1 | C1-C2-C3-C4 -107°; C2-C3-C4-O5 59°; C3-C4-O5-H14 -47°; C3-C4-O6-H15 172°; C3-C4-C7-C8 178° | 0.00 |
| 2 | C1-C2-C3-C4 107°; C2-C3-C4-O5 60°; C3-C4-O5-H14 -175°; C3-C4-O6-H15 46°; C3-C4-C7-C8 63° | 0.14 |
| 3 | C1-C2-C3-C4 123°; C2-C3-C4-O5 -177°; C3-C4-O5-H14 -57°; C3-C4-O6-H15 -177°; C3-C4-C7-C8 -59° | 0.97 |
| 4 | C1-C2-C3-C4 127°; C2-C3-C4-O5 -179°; C3-C4-O5-H14 -180°; C3-C4-O6-H15 60°; C3-C4-C7-C8 -57° | 1.18 |